Distorted molecules: calculated positions (Å) and forces (eV/Å, ±0.009); atoms in the order of the SMILES, hydrogens last

C=C[C@H](O/C=C/F)OC(F)(F)F

Energy above the relaxed shape: 7.68 eV

18
positions, forces
C -1.26 2.10 -0.80 -0.34 3.86 3.77
C -0.51 1.23 -1.43 4.30 2.53 12.47
C 0.61 0.45 -0.63 -2.30 -2.57 -0.14
O 0.38 -1.01 -0.90 -2.59 1.36 3.33
C -0.83 -1.37 -0.12 -0.09 -2.38 -0.89
C -1.06 -2.64 0.35 26.48 13.43 -7.36
F -1.85 -3.31 0.55 -22.53 -14.73 6.05
O 0.56 0.73 0.90 -1.99 -1.28 -4.82
C 1.70 0.49 1.40 4.83 0.29 5.52
F 2.68 1.29 1.07 1.29 1.12 -2.94
F 2.39 -0.77 1.40 -2.79 1.59 -0.38
F 1.62 0.92 2.72 -1.20 -1.88 0.21
H -2.05 2.80 -1.28 1.34 -1.80 0.79
H -0.94 2.42 0.41 -1.19 -1.01 -3.82
H -0.74 0.97 -2.25 -2.25 -3.82 -11.23
H 1.63 0.43 -0.91 0.85 1.26 -0.48
H -1.74 -0.87 -0.32 -0.68 1.60 -0.37
H -0.05 -3.38 0.26 -1.14 2.42 0.30

COC[C@@H]1CC[C@@H](C(=O)O)CC1

Energy above the relaxed shape: 7.05 eV

28
positions, forces
C 3.24 2.80 1.27 -2.47 5.69 -5.20
O 2.44 1.81 1.09 -3.80 -6.43 1.91
C 1.64 1.59 0.00 -2.87 -0.30 2.26
C 0.81 0.29 -0.11 0.09 -0.83 0.26
C 0.10 0.13 -1.52 0.18 0.80 0.01
C -0.82 -1.02 -1.65 4.93 -4.31 10.22
C -1.74 -1.10 -0.29 -0.15 -2.71 -5.35
C -2.78 -2.53 -0.48 9.30 0.78 -1.83
O -2.34 -3.58 -1.02 -2.93 2.77 1.46
O -3.68 -2.24 0.33 -6.44 -4.98 0.82
C -0.95 -1.01 0.96 -7.82 4.90 1.42
C -0.23 0.30 1.01 3.63 -2.21 1.25
H 2.48 3.87 1.18 2.80 -2.24 0.34
H 3.71 2.70 2.12 2.02 0.00 4.47
H 3.96 2.70 0.47 0.97 1.38 -0.59
H 2.13 1.54 -0.83 3.70 0.48 -5.15
H 0.90 2.36 -0.09 -0.62 1.15 -0.06
H 1.48 -0.63 0.06 -0.88 1.31 -0.42
H -0.63 0.93 -1.75 1.02 0.79 0.20
H 0.82 -0.01 -2.32 0.34 0.72 -0.15
H -1.31 -1.16 -2.45 -3.56 -0.60 -6.02
H -0.07 -2.12 -1.47 -2.19 2.92 -0.79
H -2.45 -0.33 -0.35 -0.92 1.21 0.02
H -4.30 -3.20 0.24 1.68 3.48 1.01
H -0.51 -1.84 1.15 3.70 -4.96 1.31
H -1.97 -1.02 1.71 2.97 0.14 -0.96
H -0.80 1.20 0.96 -0.66 0.39 0.30
H 0.54 0.26 1.89 -1.99 0.64 -0.73